## Conformers, calculated (isolated molecules, atoms numbered as in the SMILES, hydrogens last, machine-learned potential, ±0.1 kcal/mol)

### N#C/C(=C/CO)C1CC1

conformer	shape	ΔE (kcal/mol)
1	C3-C4-C5-O6 -129°; C4-C5-O6-H13 61°; C2-C3-C7-C8 -49°	0.00
2	C3-C4-C5-O6 137°; C4-C5-O6-H13 -64°; C2-C3-C7-C8 -57°	0.16
3	C3-C4-C5-O6 -126°; C4-C5-O6-H13 -169°; C2-C3-C7-C8 -123°	0.41
4	C3-C4-C5-O6 156°; C4-C5-O6-H13 177°; C2-C3-C7-C8 -49°	0.66
5	C3-C4-C5-O6 -10°; C4-C5-O6-H13 55°; C2-C3-C7-C8 28°	0.94

### N#C/C(=C\CO)C1CC1

conformer	shape	ΔE (kcal/mol)
1	C3-C4-C5-O6 -122°; C4-C5-O6-H13 68°; C2-C3-C7-C8 153°	0.00
2	C3-C4-C5-O6 -137°; C4-C5-O6-H13 -180°; C2-C3-C7-C8 151°	0.56
3	C3-C4-C5-O6 139°; C4-C5-O6-H13 179°; C2-C3-C7-C8 154°	0.75
4	C3-C4-C5-O6 -128°; C4-C5-O6-H13 -78°; C2-C3-C7-C8 81°	1.36

### CP(C)[C@H](O)CC(=O)CS

conformer	shape	ΔE (kcal/mol)
1	C1-P2-C4-O5 -61°; P2-C4-O5-H18 -86°; P2-C4-C6-C7 61°; C4-C6-C7-O8 60°; C6-C7-C9-S10 -68°; hydrogen bond O5-H···O8 1.98 Å	0.00
2	C1-P2-C4-O5 -65°; P2-C4-O5-H18 174°; P2-C4-C6-C7 179°; C4-C6-C7-O8 -5°; C6-C7-C9-S10 -73°; hydrogen bond O5-H···O8 2.11 Å	0.98
3	C1-P2-C4-O5 177°; P2-C4-O5-H18 170°; P2-C4-C6-C7 -176°; C4-C6-C7-O8 -11°; C6-C7-C9-S10 -81°; hydrogen bond O5-H···O8 2.09 Å	1.12
4	C1-P2-C4-O5 -66°; P2-C4-O5-H18 -72°; P2-C4-C6-C7 64°; C4-C6-C7-O8 26°; C6-C7-C9-S10 72°; hydrogen bond O5-H···O8 2.00 Å	1.46
5	C1-P2-C4-O5 -74°; P2-C4-O5-H18 60°; P2-C4-C6-C7 45°; C4-C6-C7-O8 -118°; C6-C7-C9-S10 58°	2.42

### CC(C)(C)CSCC=O

conformer	shape	ΔE (kcal/mol)
1	C1-C2-C5-S6 -60°; C2-C5-S6-C7 97°; C5-S6-C7-C8 67°; S6-C7-C8-O9 -107°	0.00
2	C1-C2-C5-S6 62°; C2-C5-S6-C7 -177°; C5-S6-C7-C8 -69°; S6-C7-C8-O9 108°	0.54
3	C1-C2-C5-S6 -62°; C2-C5-S6-C7 -97°; C5-S6-C7-C8 -85°; S6-C7-C8-O9 -128°	2.44
4	C1-C2-C5-S6 60°; C2-C5-S6-C7 180°; C5-S6-C7-C8 -86°; S6-C7-C8-O9 -128°	2.64
5	C1-C2-C5-S6 61°; C2-C5-S6-C7 176°; C5-S6-C7-C8 68°; S6-C7-C8-O9 -4°	2.79

### NC[C@H]1C[C@@H](NC(=O)C2CCC2)CCCN1

conformer	shape	ΔE (kcal/mol)
1	H17-N1-C2-C3 -53°; N1-C2-C3-C4 178°; C4-C5-N6-C7 -94°; C5-N6-C7-O8 -10°; N6-C7-C9-C10 -116°; hydrogen bond N6-H···N16 2.28 Å	0.00
2	H17-N1-C2-C3 -69°; N1-C2-C3-C4 180°; C4-C5-N6-C7 -75°; C5-N6-C7-O8 -5°; N6-C7-C9-C10 150°	1.18
3	H17-N1-C2-C3 62°; N1-C2-C3-C4 -78°; C4-C5-N6-C7 -100°; C5-N6-C7-O8 -11°; N6-C7-C9-C10 -54°; hydrogen bond N6-H···N16 2.26 Å	1.54
4	H17-N1-C2-C3 -172°; N1-C2-C3-C4 62°; C4-C5-N6-C7 -162°; C5-N6-C7-O8 2°; N6-C7-C9-C10 -133°	2.09
5	H17-N1-C2-C3 -161°; N1-C2-C3-C4 -60°; C4-C5-N6-C7 -74°; C5-N6-C7-O8 -5°; N6-C7-C9-C10 140°	2.99

### C1=N[C@H]1C1CCC1

conformer	shape	ΔE (kcal/mol)
1	N2-C3-C4-C5 31°	0.00
2	N2-C3-C4-C5 166°	0.26
3	N2-C3-C4-C5 51°	0.49
4	N2-C3-C4-C5 55°	1.01
5	N2-C3-C4-C5 -88°	1.29